## Conformers of CO[C@@]1(Nc2cccs2)CSC[C@@H](NC(=O)c2ccco2)C1 (calculated, isolated molecules, atoms numbered as in the SMILES, hydrogens last, ±0.004 eV)

conformer,shape,relative energy (eV)
1,C1-O2-C3-N4 63°; O2-C3-N4-C5 65°; C3-N4-C5-C6 131°; C12-C13-N14-C15 63°; C13-N14-C15-O16 0°; O2 on C3 equatorial; N4 on C3 axial; N14 on C13 equatorial,0.000
2,C1-O2-C3-N4 -59°; O2-C3-N4-C5 -75°; C3-N4-C5-C6 -124°; C12-C13-N14-C15 -116°; C13-N14-C15-O16 -157°; O2 on C3 equatorial; N4 on C3 axial; N14 on C13 equatorial,0.059
3,C1-O2-C3-N4 61°; O2-C3-N4-C5 75°; C3-N4-C5-C6 -46°; C12-C13-N14-C15 -161°; C13-N14-C15-O16 0°,0.112
4,C1-O2-C3-N4 -55°; O2-C3-N4-C5 -180°; C3-N4-C5-C6 -4°; C12-C13-N14-C15 -80°; C13-N14-C15-O16 -5°; hydrogen bond N14-H···O2 2.24 Å,0.223
5,C1-O2-C3-N4 -62°; O2-C3-N4-C5 -65°; C3-N4-C5-C6 -134°; C12-C13-N14-C15 -80°; C13-N14-C15-O16 -5°; hydrogen bond N14-H···O2 2.27 Å,0.244